Computed geometry (isolated molecules, Å, at the energy minimum):

OCCC1=C[C@H]1B(O)O, C5H9BO3

Rotational constants (GHz): 2.752, 1.075, 0.867

18
C5H9BO3
H 0.531 -0.850 -1.832
H 0.841 1.432 -2.737
O -1.952 -1.981 2.134
H -1.483 0.511 0.214
C 0.696 1.276 -1.667
H 1.286 2.012 -1.117
H -0.983 2.283 -1.554
O -0.686 1.399 -1.336
H 0.728 -2.127 1.509
C 1.139 0.070 1.387
H 2.171 -0.264 -1.579
B -1.280 -1.051 1.389
C 1.130 -0.125 -1.283
H -2.893 -1.799 2.142
C 0.267 -1.182 1.233
O -1.996 -0.041 0.818
H 1.506 0.780 2.102
C 0.980 -0.343 0.176

C[Si](C)(C)Cc1c(C#N)nnc(Br)c1N, C9H13BrN4Si

Rotational constants (GHz): 0.688, 0.245, 0.197

28
C9H13BrN4Si
C 2.029 -1.216 0.382
N -0.578 -3.744 0.299
H 2.593 1.907 -0.187
H 1.748 -1.308 -2.892
C 1.521 1.717 -0.270
Br -3.256 2.242 2.959
H 1.615 -1.100 1.385
C -0.632 -0.399 -0.919
Si 1.236 -0.046 -0.828
N -2.613 -0.402 2.867
N -1.843 2.006 0.224
N -2.113 -1.532 2.386
H 2.986 -0.096 -2.572
C -1.874 0.827 0.913
H 1.438 0.389 -3.260
H -1.104 2.123 -0.446
H 1.893 -2.255 0.084
C -1.339 -0.356 0.392
H -0.730 -1.396 -1.355
C -2.500 0.705 2.165
H -1.098 0.296 -1.623
H -2.079 2.832 0.748
H 1.124 2.446 -0.980
C -1.006 -2.758 0.729
H 3.100 -1.017 0.443
H 1.080 1.912 0.709
C -1.508 -1.490 1.195
C 1.912 -0.287 -2.547

C[C@](Cl)(C(=O)O)C(=O)c1cccnn1, C8H7ClN2O3

Rotational constants (GHz): 1.017, 0.500, 0.450

21
C8H7ClN2O3
H -1.408 -2.563 -1.893
H -2.666 -1.522 -1.206
H -2.209 -3.030 -0.377
C 2.248 2.349 1.010
C 2.158 2.539 -0.369
N 0.835 0.551 0.990
H 2.700 3.339 -0.851
Cl 0.577 -2.525 0.186
C -1.455 -0.866 1.068
N 1.608 1.387 1.672
O -0.431 -0.192 -2.190
C -1.843 -2.194 -0.969
C 0.709 0.685 -0.326
H 2.859 2.992 1.627
C -0.792 -1.436 -0.175
O -2.150 0.114 0.987
O -1.301 -1.596 2.169
C 1.353 1.673 -1.071
H -1.793 -1.143 2.866
H 1.203 1.726 -2.139
C -0.201 -0.290 -1.010

N#CCC=C=CCC#N, C7H6N2

Rotational constants (GHz): 3.294, 0.629, 0.572

15
C7H6N2
C -0.822 1.304 -0.204
N 1.548 -3.751 0.103
C -0.851 0.016 0.015
H -0.532 -2.409 2.029
H -1.540 -1.911 -0.309
H -1.448 1.966 0.381
C -0.859 -1.271 0.238
H -0.540 2.458 -1.993
C 0.991 2.897 -0.656
C 0.896 -2.946 0.618
C 0.064 1.932 -1.253
H 0.692 -1.182 1.718
N 1.710 3.656 -0.164
C 0.054 -1.926 1.247
H 0.637 1.167 -1.772